## Enthalpies of isomers (computed, gas phase, 298.15 K)

### C13H21N3O (±0.3 kcal/mol)

{"isomer": "O/N=C\\n1cnc(CC2CCCCCCC2)c1", "delta_h_relative_to_the_lowest_isomer_listed_kcal_per_mol": 0.4}
{"isomer": "O/N=C/n1cnc(CC2CCCCCCC2)c1", "delta_h_relative_to_the_lowest_isomer_listed_kcal_per_mol": 0.0}

### C5H10OS (±0.3 kcal/mol)

{"isomer": "OCSCC1CC1", "delta_h_relative_to_the_lowest_isomer_listed_kcal_per_mol": 17.9}
{"isomer": "CSC[C@H](C)C=O", "delta_h_relative_to_the_lowest_isomer_listed_kcal_per_mol": 0.0}

### C7H9FO2 (±0.5 kcal/mol)

{"isomer": "C=C[C@H](O)/C=C/C(=O)CF", "delta_h_relative_to_the_lowest_isomer_listed_kcal_per_mol": 13.9}
{"isomer": "O=C(/C=C\\[C@H](O)F)C1CC1", "delta_h_relative_to_the_lowest_isomer_listed_kcal_per_mol": 7.4}
{"isomer": "C=C(/C=C/CF)C(=O)OC", "delta_h_relative_to_the_lowest_isomer_listed_kcal_per_mol": 0.2}
{"isomer": "CC(=O)CC(=C=O)CCF", "delta_h_relative_to_the_lowest_isomer_listed_kcal_per_mol": 0.0}

### C8H10FN3O (±0.2 kcal/mol)

{"isomer": "CC(C)/C(=N\\O)c1nccnc1F", "delta_h_relative_to_the_lowest_isomer_listed_kcal_per_mol": 0.0}
{"isomer": "CC(C)/C(=N/O)c1nccnc1F", "delta_h_relative_to_the_lowest_isomer_listed_kcal_per_mol": 0.0}

### C10H10 (±0.2 kcal/mol)

{"isomer": "C=C(C#CC)/C=C\\C#CC", "delta_h_relative_to_the_lowest_isomer_listed_kcal_per_mol": 3.0}
{"isomer": "C=C(C#CC)/C=C/C#CC", "delta_h_relative_to_the_lowest_isomer_listed_kcal_per_mol": 0.0}

### C6H6O (±0.3 kcal/mol)

{"isomer": "CC#CC=C=CO", "delta_h_relative_to_the_lowest_isomer_listed_kcal_per_mol": 50.8}
{"isomer": "C#C[C@H]1C[C@@H]1C=O", "delta_h_relative_to_the_lowest_isomer_listed_kcal_per_mol": 36.2}
{"isomer": "C#CCC(C)=C=O", "delta_h_relative_to_the_lowest_isomer_listed_kcal_per_mol": 33.6}
{"isomer": "C#CCC(=O)C=C", "delta_h_relative_to_the_lowest_isomer_listed_kcal_per_mol": 28.9}
{"isomer": "C#C/C=C/C(C)=O", "delta_h_relative_to_the_lowest_isomer_listed_kcal_per_mol": 23.1}
{"isomer": "C=Cc1ccoc1", "delta_h_relative_to_the_lowest_isomer_listed_kcal_per_mol": 0.0}

### C11H10N2O5S (±0.8 kcal/mol)

{"isomer": "O=C(O)[C@H]1C[C@H](C(=O)Oc2cncc(/C=N/O)c2)S1", "delta_h_relative_to_the_lowest_isomer_listed_kcal_per_mol": 35.8}
{"isomer": "CS(=O)(=O)c1cc(OC(=O)n2ccnc2)ccc1O", "delta_h_relative_to_the_lowest_isomer_listed_kcal_per_mol": 0.9}
{"isomer": "CS(=O)(=O)c1nccc2ncc(C(=O)OCO)cc12", "delta_h_relative_to_the_lowest_isomer_listed_kcal_per_mol": 0.0}

### C7H11ClO2S (±0.2 kcal/mol)

{"isomer": "CS(=O)(=O)/C=C\\[C@H]1C[C@H]1CCl", "delta_h_relative_to_the_lowest_isomer_listed_kcal_per_mol": 2.4}
{"isomer": "CS(=O)(=O)/C=C\\[C@H]1C[C@@H]1CCl", "delta_h_relative_to_the_lowest_isomer_listed_kcal_per_mol": 1.8}
{"isomer": "CS(=O)(=O)/C=C/[C@H]1C[C@H]1CCl", "delta_h_relative_to_the_lowest_isomer_listed_kcal_per_mol": 0.3}
{"isomer": "CS(=O)(=O)/C=C/[C@H]1C[C@@H]1CCl", "delta_h_relative_to_the_lowest_isomer_listed_kcal_per_mol": 0.0}